Vibrations (computed, isolated molecules, harmonic)

**O=C(O)CS[C@](/C(=N/O)C(F)(F)F)(c1nnon1)[N+](=O)[O-], C6H4F3N5O6S**

Harmonic vibrations (cm^-1): 32, 38, 42, 62, 66, 74, 90, 104, 120, 130, 150, 173, 189, 203, 219, 248, 271, 308, 325, 348, 366, 373, 427, 437, 464, 516, 525, 528, 596, 623, 637, 649, 663, 677, 711, 730, 772, 800, 821, 886, 903, 909, 919, 942, 969, 1045, 1052, 1117, 1158, 1162, 1182, 1218, 1228, 1274, 1311, 1343, 1362, 1397, 1423, 1457, 1474, 1574, 1631, 1698, 1819, 3086, 3145, 3766, 3824
Zero-point energy: 3.768 eV
Entropy at 298.15 K (vibrations below 60 cm^-1 counted as 60): 612.9 J/(mol K)
Rotational constants (GHz): 0.379, 0.249, 0.195

**Nc1ccc([C@H]2C=CCC[C@H]2c2cccs2)cc1, C16H17NS**

Harmonic vibrations (cm^-1): 33, 41, 54, 76, 95, 125, 180, 200, 223, 257, 271, 310, 319, 373, 396, 401, 421, 465, 514, 520, 541, 584, 593, 629, 647, 654, 686, 703, 721, 746, 759, 787, 824, 832, 834, 843, 852, 870, 881, 913, 916, 956, 977, 985, 988, 998, 1034, 1046, 1060, 1075, 1089, 1096, 1103, 1145, 1151, 1164, 1201, 1214, 1230, 1249, 1273, 1281, 1303, 1322, 1328, 1336, 1354, 1369, 1377, 1385, 1412, 1424, 1470, 1483, 1484, 1503, 1555, 1579, 1631, 1656, 1673, 1701, 3008, 3014, 3024, 3041, 3062, 3091, 3148, 3162, 3166, 3170, 3178, 3188, 3209, 3223, 3254, 3563, 3665
Zero-point energy: 7.929 eV
Entropy at 298.15 K (vibrations below 60 cm^-1 counted as 60): 524.8 J/(mol K)
Rotational constants (GHz): 0.454, 0.373, 0.240

**Nc1ccc([C@H]2C=CCC[C@@H]2c2cccs2)cc1, C16H17NS**

Harmonic vibrations (cm^-1): 28, 33, 39, 67, 90, 114, 179, 186, 225, 245, 266, 306, 328, 363, 399, 415, 420, 439, 520, 526, 547, 575, 602, 629, 650, 653, 673, 681, 704, 742, 752, 778, 814, 830, 837, 841, 855, 873, 887, 913, 927, 953, 967, 972, 988, 1007, 1034, 1053, 1062, 1092, 1095, 1097, 1106, 1143, 1183, 1198, 1200, 1213, 1223, 1234, 1268, 1287, 1294, 1302, 1316, 1349, 1352, 1362, 1375, 1379, 1406, 1424, 1471, 1483, 1486, 1496, 1557, 1580, 1633, 1657, 1674, 1699, 2999, 3014, 3017, 3029, 3064, 3085, 3149, 3161, 3164, 3170, 3177, 3180, 3205, 3222, 3253, 3561, 3662
Zero-point energy: 7.918 eV
Entropy at 298.15 K (vibrations below 60 cm^-1 counted as 60): 528.9 J/(mol K)
Rotational constants (GHz): 0.488, 0.332, 0.222

**CC(=O)N(/C=N/O)c1c(C(=O)O)cc2c(CO)nncc2c1N, C13H13N5O5**

Harmonic vibrations (cm^-1): 28, 33, 55, 63, 66, 87, 105, 111, 129, 134, 141, 146, 157, 197, 214, 268, 272, 293, 302, 328, 335, 344, 346, 372, 385, 406, 431, 446, 460, 475, 513, 540, 550, 581, 588, 599, 617, 621, 635, 658, 698, 709, 752, 788, 796, 819, 890, 906, 921, 936, 970, 980, 1002, 1003, 1032, 1047, 1056, 1073, 1132, 1148, 1188, 1210, 1250, 1267, 1271, 1276, 1300, 1320, 1338, 1359, 1374, 1401, 1405, 1424, 1442, 1448, 1469, 1474, 1485, 1491, 1511, 1532, 1596, 1620, 1656, 1667, 1700, 1775, 1799, 3003, 3031, 3056, 3131, 3176, 3178, 3206, 3228, 3597, 3684, 3716, 3767, 3849
Zero-point energy: 7.275 eV
Entropy at 298.15 K (vibrations below 60 cm^-1 counted as 60): 642.0 J/(mol K)
Rotational constants (GHz): 0.426, 0.175, 0.157

**CC(=O)N(/C=N\O)c1c(C(=O)O)cc2c(CO)nncc2c1N, C13H13N5O5**

Harmonic vibrations (cm^-1): 33, 38, 50, 58, 76, 87, 90, 120, 134, 136, 150, 164, 178, 201, 231, 260, 280, 312, 316, 331, 347, 367, 378, 385, 411, 434, 442, 467, 507, 547, 550, 571, 582, 593, 600, 617, 621, 652, 657, 683, 701, 725, 754, 792, 803, 824, 889, 900, 905, 926, 932, 960, 985, 1000, 1032, 1044, 1060, 1063, 1130, 1143, 1172, 1209, 1250, 1267, 1276, 1294, 1301, 1316, 1342, 1358, 1366, 1393, 1399, 1407, 1430, 1446, 1466, 1477, 1483, 1493, 1510, 1529, 1596, 1618, 1662, 1670, 1713, 1777, 1803, 3005, 3033, 3057, 3133, 3176, 3177, 3218, 3238, 3558, 3669, 3689, 3760, 3839
Zero-point energy: 7.303 eV
Entropy at 298.15 K (vibrations below 60 cm^-1 counted as 60): 631.3 J/(mol K)
Rotational constants (GHz): 0.449, 0.186, 0.162

**NN[C@H](O)c1cn[nH]c1C=O, C5H8N4O2**

Harmonic vibrations (cm^-1): 39, 107, 134, 156, 194, 210, 242, 261, 311, 376, 407, 519, 586, 599, 634, 670, 710, 766, 788, 827, 893, 954, 971, 1022, 1037, 1044, 1135, 1162, 1206, 1234, 1269, 1305, 1316, 1352, 1384, 1402, 1423, 1454, 1504, 1528, 1609, 1676, 1725, 3038, 3079, 3272, 3494, 3520, 3594, 3658, 3778
Zero-point energy: 4.065 eV
Entropy at 298.15 K (vibrations below 60 cm^-1 counted as 60): 417.4 J/(mol K)
Rotational constants (GHz): 1.790, 0.853, 0.627